## Calculated bond dissociation enthalpies (isolated molecules, 298.15 K, machine-learned potential, ±0.6 kcal/mol)

### COC(=O)c1c[nH]c2cc(Br)ccc12

bond: radicals formed; bond dissociation enthalpy (kcal/mol)
C-Br: COC(=O)c1c[nH]c2c[c]ccc12 + [Br] (bromine atom); 82.4
C-O: [CH3] (methyl radical) + [O]C(=O)c1c[nH]c2cc(Br)ccc12; 88.0
N-H: COC(=O)C1=C[N]c2cc(Br)ccc21 + [H] (hydrogen atom); 94.1
C-H: [CH2]OC(=O)c1c[nH]c2cc(Br)ccc12 + [H] (hydrogen atom); 99.0
C-O: C[O] (methoxy radical) + O=[C]c1c[nH]c2cc(Br)ccc12; 99.9
C-H: COC(=O)c1c[nH]c2cc(Br)[c]cc12 + [H] (hydrogen atom); 114.2
C-H: COC(=O)c1c[nH]c2cc(Br)c[c]c12 + [H] (hydrogen atom); 114.6
C-H: COC(=O)c1c[nH]c2[c]c(Br)ccc12 + [H] (hydrogen atom); 114.9
C-C: CO[C]=O + Brc1ccc2[c]c[nH]c2c1; 117.3
C-H: COC(=O)c1[c][nH]c2cc(Br)ccc12 + [H] (hydrogen atom); 120.4

### COC(=O)c1c[nH]c2cc(C#N)ccc12

C-O: [CH3] (methyl radical) + N#Cc1ccc2c(C([O])=O)c[nH]c2c1; 88.6
N-H: COC(=O)C1=C[N]c2cc(C#N)ccc21 + [H] (hydrogen atom); 95.9
C-H: [CH2]OC(=O)c1c[nH]c2cc(C#N)ccc12 + [H] (hydrogen atom); 99.2
C-O: C[O] (methoxy radical) + N#Cc1ccc2c([C]=O)c[nH]c2c1; 100.3
C-H: COC(=O)c1c[nH]c2cc(C#N)[c]cc12 + [H] (hydrogen atom); 114.8
C-H: COC(=O)c1c[nH]c2cc(C#N)c[c]c12 + [H] (hydrogen atom); 115.1
C-H: COC(=O)c1c[nH]c2[c]c(C#N)ccc12 + [H] (hydrogen atom); 115.4
C-C: CO[C]=O + N#Cc1ccc2[c]c[nH]c2c1; 117.2
C-H: COC(=O)c1[c][nH]c2cc(C#N)ccc12 + [H] (hydrogen atom); 120.6
C-C: COC(=O)c1c[nH]c2c[c]ccc12 + [C]#N; 134.8

### COC(=O)c1c[nH]c2cc(C(C)(C)C)ccc12

C-C: COC(=O)c1c[nH]c2cc([C](C)C)ccc12 + [CH3] (methyl radical); 75.6
C-O: [CH3] (methyl radical) + CC(C)(C)c1ccc2c(C([O])=O)c[nH]c2c1; 87.2
N-H: COC(=O)C1=C[N]c2cc(C(C)(C)C)ccc21 + [H] (hydrogen atom); 93.4
C-C: COC(=O)c1c[nH]c2c[c]ccc12 + C[C](C)C (tert-butyl radical); 98.6
C-H: [CH2]OC(=O)c1c[nH]c2cc(C(C)(C)C)ccc12 + [H] (hydrogen atom); 98.8
C-O: C[O] (methoxy radical) + CC(C)(C)c1ccc2c([C]=O)c[nH]c2c1; 99.4
C-H: [CH2]C(C)(C)c1ccc2c(C(=O)OC)c[nH]c2c1 + [H] (hydrogen atom); 102.5
C-H: COC(=O)c1c[nH]c2cc(C(C)(C)C)[c]cc12 + [H] (hydrogen atom); 111.6
C-H: COC(=O)c1c[nH]c2[c]c(C(C)(C)C)ccc12 + [H] (hydrogen atom); 112.4
C-H: COC(=O)c1c[nH]c2cc(C(C)(C)C)c[c]c12 + [H] (hydrogen atom); 114.0
C-C: CO[C]=O + CC(C)(C)c1ccc2[c]c[nH]c2c1; 117.4
C-H: COC(=O)c1[c][nH]c2cc(C(C)(C)C)ccc12 + [H] (hydrogen atom); 120.1

### COC(=O)c1c[nH]c2cc(C(C)=O)ccc12

C-C: COC(=O)c1c[nH]c2cc([C]=O)ccc12 + [CH3] (methyl radical); 85.0
C-O: [CH3] (methyl radical) + CC(=O)c1ccc2c(C([O])=O)c[nH]c2c1; 87.9
N-H: COC(=O)C1=C[N]c2cc(C(C)=O)ccc21 + [H] (hydrogen atom); 95.6
C-H: [CH2]C(=O)c1ccc2c(C(=O)OC)c[nH]c2c1 + [H] (hydrogen atom); 96.7
C-H: [CH2]OC(=O)c1c[nH]c2cc(C(C)=O)ccc12 + [H] (hydrogen atom); 99.0
C-C: COC(=O)c1c[nH]c2c[c]ccc12 + C[C]=O (acetyl radical); 99.3
C-O: C[O] (methoxy radical) + CC(=O)c1ccc2c([C]=O)c[nH]c2c1; 99.9
C-H: COC(=O)c1c[nH]c2cc(C(C)=O)[c]cc12 + [H] (hydrogen atom); 112.1
C-H: COC(=O)c1c[nH]c2[c]c(C(C)=O)ccc12 + [H] (hydrogen atom); 113.6
C-H: COC(=O)c1c[nH]c2cc(C(C)=O)c[c]c12 + [H] (hydrogen atom); 114.6
C-C: CO[C]=O + CC(=O)c1ccc2[c]c[nH]c2c1; 117.3
C-H: COC(=O)c1[c][nH]c2cc(C(C)=O)ccc12 + [H] (hydrogen atom); 120.2

### COC(=O)c1c[nH]c2cc(C(C)C)ccc12

C-C: C[CH]c1ccc2c(C(=O)OC)c[nH]c2c1 + [CH3] (methyl radical); 76.1
C-H: COC(=O)c1c[nH]c2cc([C](C)C)ccc12 + [H] (hydrogen atom); 86.5
C-O: [CH3] (methyl radical) + CC(C)c1ccc2c(C([O])=O)c[nH]c2c1; 87.2
N-H: COC(=O)C1=C[N]c2cc(C(C)C)ccc21 + [H] (hydrogen atom); 93.0
C-H: [CH2]OC(=O)c1c[nH]c2cc(C(C)C)ccc12 + [H] (hydrogen atom); 98.7
C-O: C[O] (methoxy radical) + CC(C)c1ccc2c([C]=O)c[nH]c2c1; 99.4
C-C: COC(=O)c1c[nH]c2c[c]ccc12 + C[CH]C (isopropyl radical); 100.9
C-H: [CH2]C(C)c1ccc2c(C(=O)OC)c[nH]c2c1 + [H] (hydrogen atom); 101.5
C-H: COC(=O)c1c[nH]c2cc(C(C)C)[c]cc12 + [H] (hydrogen atom); 112.2
C-H: COC(=O)c1c[nH]c2[c]c(C(C)C)ccc12 + [H] (hydrogen atom); 113.3
C-H: COC(=O)c1c[nH]c2cc(C(C)C)c[c]c12 + [H] (hydrogen atom); 114.1
C-C: CO[C]=O + CC(C)c1ccc2[c]c[nH]c2c1; 117.4
C-H: COC(=O)c1[c][nH]c2cc(C(C)C)ccc12 + [H] (hydrogen atom); 120.1

### COC(=O)c1c[nH]c2cc(C)ccc12

C-O: [CH3] (methyl radical) + Cc1ccc2c(C([O])=O)c[nH]c2c1; 87.2
C-H: [CH2]c1ccc2c(C(=O)OC)c[nH]c2c1 + [H] (hydrogen atom); 89.0
N-H: COC(=O)C1=C[N]c2cc(C)ccc21 + [H] (hydrogen atom); 93.1
C-H: [CH2]OC(=O)c1c[nH]c2cc(C)ccc12 + [H] (hydrogen atom); 98.7
C-O: C[O] (methoxy radical) + Cc1ccc2c([C]=O)c[nH]c2c1; 99.3
C-C: COC(=O)c1c[nH]c2c[c]ccc12 + [CH3] (methyl radical); 103.3
C-H: COC(=O)c1c[nH]c2cc(C)[c]cc12 + [H] (hydrogen atom); 112.8
C-H: COC(=O)c1c[nH]c2[c]c(C)ccc12 + [H] (hydrogen atom); 113.6
C-H: COC(=O)c1c[nH]c2cc(C)c[c]c12 + [H] (hydrogen atom); 114.2
C-C: CO[C]=O + Cc1ccc2[c]c[nH]c2c1; 117.3
C-H: COC(=O)c1[c][nH]c2cc(C)ccc12 + [H] (hydrogen atom); 120.2